Calculated positions (Å), relaxed molecules. Atoms in the order of the SMILES, hydrogens last

{"atoms": ["C", "C", "C", "C", "C", "C", "C", "O", "C", "O", "O", "H", "H", "H", "H", "H", "H", "H", "H", "H", "H", "H", "H", "H", "H"],
 "positions": [[-2.358, 0.34, 0.455], [-1.232, 0.978, -0.349], [-0.741, 2.258, 0.319], [-0.086, -0.028, -0.603], [0.679, -0.439, 0.651], [1.574, -1.614, 0.391], [1.721, -2.692, 1.364], [0.897, -2.865, 0.207], [0.86, 0.546, -1.629], [1.992, 0.907, -1.428], [0.285, 0.641, -2.847], [-3.202, 1.026, 0.524], [-2.706, -0.581, -0.011], [-2.044, 0.108, 1.473], [-1.633, 1.237, -1.331], [-1.553, 2.981, 0.385], [0.078, 2.719, -0.234], [-0.391, 2.06, 1.333], [-0.532, -0.92, -1.052], [1.281, 0.396, 1.01], [-0.03, -0.714, 1.432], [2.384, -1.452, -0.31], [2.623, -3.29, 1.373], [1.18, -2.631, 2.301], [0.95, 1.028, -3.429]]}

Bonds of each atom but hydrogen, with their lengths:
C1: C2 1.524, H12 1.090, H13 1.089, H14 1.090
C2: C1 1.524, C3 1.525, C4 1.546, H15 1.092
C3: C2 1.525, H16 1.089, H17 1.090, H18 1.091
C4: C2 1.546, C5 1.525, C9 1.509, H19 1.094
C5: C4 1.525, C6 1.500, H20 1.090, H21 1.090
C6: C5 1.500, C7 1.460, O8 1.434, H22 1.083
C7: C6 1.460, O8 1.431, H23 1.082, H24 1.084
O8: C6 1.434, C7 1.431
C9: C4 1.509, O10 1.205, O11 1.350
O10: C9 1.205
O11: C9 1.350, H25 0.965

Double bond: C9=O10

SMILES: CC(C)[C@H](C[C@H]1CO1)C(=O)O

{"atoms": ["O", "C", "C", "Si", "C", "C", "C", "O", "H", "H", "H", "H", "H", "H", "H", "H", "H", "H", "H", "H"],
 "positions": [[-0.275, 0.408, -1.536], [-0.363, -0.298, -0.55], [-1.316, -1.456, -0.509], [-3.039, -0.893, 0.005], [0.427, -0.033, 0.715], [1.248, 1.249, 0.682], [2.615, 1.065, 0.043], [2.561, 0.429, -1.219], [-0.979, -2.218, 0.195], [-1.389, -1.89, -1.506], [-3.932, -2.064, 0.064], [-3.556, 0.086, -0.965], [-2.97, -0.268, 1.341], [1.067, -0.905, 0.883], [-0.291, -0.026, 1.539], [0.689, 2.016, 0.143], [1.398, 1.615, 1.699], [3.112, 2.036, -0.033], [3.234, 0.427, 0.676], [1.757, 0.721, -1.663]]}

Bonds of each atom but hydrogen, with their lengths:
O1: C2 1.216
C2: O1 1.216, C3 1.500, C5 1.515
C3: C2 1.500, Si4 1.884, H9 1.091, H10 1.090
Si4: C3 1.884, H11 1.474, H12 1.472, H13 1.477
C5: C2 1.515, C6 1.523, H14 1.095, H15 1.093
C6: C5 1.523, C7 1.520, H16 1.091, H17 1.091
C7: C6 1.520, O8 1.414, H18 1.093, H19 1.091
O8: C7 1.414, H20 0.964

Double bond: O1=C2

SMILES: O=C(C[SiH3])CCCO

{"atoms": ["N", "C", "C", "Cl", "C", "C", "C", "C", "N", "C", "C", "H", "H", "H", "H", "H", "H", "H", "H", "H", "H", "H"],
 "positions": [[-1.849, -1.621, -1.737], [-2.515, -0.572, -0.986], [-1.949, -0.359, 0.419], [-2.956, 0.899, 1.238], [-0.503, 0.031, 0.426], [0.447, -0.793, 1.02], [1.798, -0.469, 0.998], [2.23, 0.703, 0.379], [3.589, 1.011, 0.302], [1.279, 1.536, -0.219], [-0.064, 1.203, -0.193], [-0.856, -1.433, -1.799], [-1.953, -2.515, -1.275], [-2.438, 0.364, -1.54], [-3.575, -0.811, -0.905], [-2.087, -1.262, 1.01], [0.13, -1.702, 1.515], [2.521, -1.125, 1.465], [4.15, 0.601, 1.028], [3.787, 1.991, 0.193], [1.6, 2.45, -0.703], [-0.786, 1.874, -0.642]]}

Bonds of each atom but hydrogen, with their lengths:
N1: C2 1.452, H12 1.013, H13 1.012
C2: N1 1.452, C3 1.530, H14 1.090, H15 1.090
C3: C2 1.530, Cl4 1.808, C5 1.498, H16 1.088
Cl4: C3 1.808
C5: C3 1.498, C6 1.391, C11 1.396
C6: C5 1.391, C7 1.389, H17 1.082
C7: C6 1.389, C8 1.394, H18 1.082
C8: C7 1.394, N9 1.396, C10 1.399
N9: C8 1.396, H19 1.005, H20 1.006
C10: C8 1.399, C11 1.384, H21 1.083
C11: C5 1.396, C10 1.384, H22 1.083

Aromatic bonds: C5:C6, C5:C11, C6:C7, C7:C8, C8:C10, C10:C11

SMILES: NC[C@H](Cl)c1ccc(N)cc1

{"atoms": ["O", "C", "C", "C", "C", "C", "N", "C", "Cl", "H", "H", "H", "H", "H", "H", "H", "H"],
 "positions": [[1.002, -1.989, -0.305], [1.249, -0.91, 0.163], [0.24, 0.032, 0.769], [-1.173, -0.401, 0.524], [-1.839, 0.004, -0.756], [-2.261, 0.633, 0.544], [2.59, -0.453, 0.281], [3.144, 0.198, -0.63], [2.388, 0.666, -2.134], [0.467, 0.105, 1.836], [0.417, 1.029, 0.353], [-1.424, -1.382, 0.902], [-2.509, -0.7, -1.225], [-1.264, 0.61, -1.442], [-3.219, 0.354, 0.955], [-1.974, 1.659, 0.723], [4.166, 0.545, -0.559]]}

Bonds of each atom but hydrogen, with their lengths:
O1: C2 1.202
C2: O1 1.202, C3 1.508, N7 1.422
C3: C2 1.508, C4 1.498, H10 1.093, H11 1.095
C4: C3 1.498, C5 1.499, C6 1.501, H12 1.081
C5: C4 1.499, C6 1.505, H13 1.079, H14 1.081
C6: C4 1.501, C5 1.505, H15 1.079, H16 1.080
N7: C2 1.422, C8 1.249
C8: N7 1.249, Cl9 1.747, H17 1.082
Cl9: C8 1.747

Double bonds: O1=C2, N7=C8

SMILES: O=C(CC1CC1)/N=C\Cl

{"atoms": ["C", "C", "Si", "O", "O", "H", "H", "H", "H", "H", "H", "H", "H"],
 "positions": [[1.057, 0.81, 0.114], [0.127, -0.388, 0.031], [-1.092, -0.272, -1.413], [-0.705, -0.515, 1.176], [0.154, -0.871, 2.305], [0.489, 1.734, 0.221], [1.661, 0.883, -0.79], [1.733, 0.713, 0.962], [0.709, -1.31, -0.08], [-0.294, -0.174, -2.651], [-1.956, -1.463, -1.468], [-1.912, 0.946, -1.266], [0.029, -0.095, 2.86]]}

Bonds of each atom but hydrogen, with their lengths:
C1: C2 1.519, H6 1.090, H7 1.090, H8 1.089
C2: C1 1.519, Si3 1.893, O4 1.421, H9 1.096
Si3: C2 1.893, H10 1.476, H11 1.472, H12 1.476
O4: C2 1.421, O5 1.463
O5: O4 1.463, H13 0.962

SMILES: C[C@H]([SiH3])OO

{"atoms": ["Cl", "C", "C", "Cl", "C", "C", "C", "C", "C", "H", "H", "H", "H", "H", "H", "H", "H", "H", "H", "H", "H"],
 "positions": [[-2.455, 2.307, -1.707], [-2.287, 0.614, -2.25], [-0.926, 0.067, -1.871], [-0.801, -1.535, -2.684], [-0.717, -0.081, -0.379], [0.676, -0.559, 0.006], [0.853, -0.614, 1.5], [1.245, 0.635, 2.235], [2.226, -0.498, 2.089], [-3.079, 0.038, -1.779], [-2.421, 0.612, -3.326], [-0.145, 0.682, -2.316], [-1.472, -0.768, 0.012], [-0.901, 0.895, 0.075], [0.865, -1.541, -0.432], [1.422, 0.124, -0.412], [0.169, -1.275, 2.017], [0.822, 0.816, 3.211], [1.415, 1.523, 1.642], [2.459, -1.081, 2.966], [3.049, -0.361, 1.403]]}

Bonds of each atom but hydrogen, with their lengths:
Cl1: C2 1.786
C2: Cl1 1.786, C3 1.515, H10 1.087, H11 1.084
C3: C2 1.515, Cl4 1.801, C5 1.514, H12 1.089
Cl4: C3 1.801
C5: C3 1.514, C6 1.522, H13 1.093, H14 1.092
C6: C5 1.522, C7 1.505, H15 1.092, H16 1.094
C7: C6 1.505, C8 1.501, C9 1.499, H17 1.083
C8: C7 1.501, C9 1.506, H18 1.079, H19 1.081
C9: C7 1.499, C8 1.506, H20 1.079, H21 1.080

SMILES: ClC[C@H](Cl)CCC1CC1

{"atoms": ["C", "C", "C", "Cl", "O", "C", "N", "H", "H", "H", "H"],
 "positions": [[-0.663, -1.207, -1.295], [-0.546, -0.43, -0.222], [0.781, -0.137, 0.379], [0.838, -0.672, 2.071], [1.116, 1.264, 0.316], [0.237, 2.061, 0.835], [-0.532, 2.804, 1.285], [-1.628, -1.425, -1.723], [0.206, -1.651, -1.765], [-1.404, 0.013, 0.267], [1.595, -0.619, -0.149]]}

Bonds of each atom but hydrogen, with their lengths:
C1: C2 1.330, H8 1.078, H9 1.083
C2: C1 1.330, C3 1.486, H10 1.082
C3: C2 1.486, Cl4 1.775, O5 1.442, H11 1.083
Cl4: C3 1.775
O5: C3 1.442, C6 1.295
C6: O5 1.295, N7 1.160
N7: C6 1.160

Double bond: C1=C2
Triple bond: C6#N7

SMILES: C=C[C@H](Cl)OC#N

{"atoms": ["C", "P", "C", "C", "C", "O", "N", "C", "O", "C", "C", "F", "F", "F", "H", "H", "H", "H", "H", "H", "H", "H", "H"],
 "positions": [[-1.404, -1.201, -2.233], [-1.014, 0.365, -1.371], [0.637, 0.719, -2.094], [-0.51, -0.279, 0.313], [0.698, -1.186, 0.267], [0.785, -2.286, -0.218], [1.754, -0.502, 0.852], [1.419, 0.711, 1.415], [2.177, 1.481, 1.939], [-0.091, 0.878, 1.231], [-0.795, 0.829, 2.57], [-0.44, 1.836, 3.358], [-2.121, 0.886, 2.405], [-0.524, -0.314, 3.216], [-1.586, -0.968, -3.282], [-2.319, -1.624, -1.82], [-0.601, -1.932, -2.152], [0.484, 1.058, -3.118], [1.29, -0.155, -2.11], [1.127, 1.531, -1.554], [-1.365, -0.835, 0.695], [2.69, -0.874, 0.884], [-0.293, 1.862, 0.807]]}

Bonds of each atom but hydrogen, with their lengths:
C1: P2 1.830, H15 1.090, H16 1.089, H17 1.089
P2: C1 1.830, C3 1.837, C4 1.872
C3: P2 1.837, H18 1.089, H19 1.091, H20 1.091
C4: P2 1.872, C5 1.511, C10 1.535, H21 1.089
C5: C4 1.511, O6 1.205, N7 1.388
O6: C5 1.205
N7: C5 1.388, C8 1.379, H22 1.008
C8: N7 1.379, O9 1.201, C10 1.530
O9: C8 1.201
C10: C4 1.535, C8 1.530, C11 1.514, H23 1.090
C11: C10 1.514, F12 1.327, F13 1.337, F14 1.341
F12: C11 1.327
F13: C11 1.337
F14: C11 1.341

Double bonds: C5=O6, C8=O9

SMILES: CP(C)[C@H]1C(=O)NC(=O)[C@@H]1C(F)(F)F